Reaction enthalpies from bond strengths (calculated, isolated molecules, 298.15 K, bond dissociation enthalpies in kcal/mol, ±0.5 kcal/mol)

CCc1ncco1 + chlorine, ClCl -> Clc1ncco1 + chloroethane, CCCl; broken C-C in CCc1ncco1 112.3, Cl-Cl in chlorine, ClCl 57.8; formed C-Cl in Clc1ncco1 99.5, C-Cl in chloroethane, CCCl 84.7; ΔH 170.1 - 184.2 = -14.1 kcal/mol